## Reaction thermochemistry, calculated (isolated molecules, 298.15 K, ±2 kJ/mol)

reaction,heat of reaction (kJ/mol),ΔG (kJ/mol)
C=CC(O)C1CCC1 + C=CC=C -> OC(C1CC=CCC1)C1CCC1,-165,-102
C=CC(O)C1CCC1 + Br -> OC(CCBr)C1CCC1,-78,-32
C=CC(O)C1CCC1 + Cl -> CC(Cl)C(O)C1CCC1,-79,-32
C=CC(O)C1CCC1 -> C=CC(=O)C1CCC1 + [H][H],55,19